Electron affinities of radicals, calculated (gas phase, 298.15 K, ±2 kJ/mol):

| radical | anion | electron affinity (kJ/mol) |
| --- | --- | --- |
| NC(=O)[C]1CCC(=O)C(CO)C1 | NC(=O)[C-]1CCC(=O)C(CO)C1 | 181.7 |
| NC(=O)C1CCC(=O)[C](CO)C1 | NC(=O)C1CCC(=O)[C-](CO)C1 | 210.6 |
| CC(=O)[CH]SCC(F)(F)F | CC(=O)[CH-]SCC(F)(F)F | 218.9 |
| NC(=O)C1C[CH]C(=O)C(CO)C1 | NC(=O)C1C[CH-]C(=O)C(CO)C1 | 221.1 |
| CNC1[C](C(N)=O)c2cc(C(F)(F)F)cnc2C1C(C)(C)C | CNC1[C-](C(N)=O)c2cc(C(F)(F)F)cnc2C1C(C)(C)C | 224.6 |
| [CH2]C(=O)CSCC(F)(F)F | [CH2-]C(=O)CSCC(F)(F)F | 232.6 |
| O=C(O)[CH]C(O)CC(F)(F)F | O=C(O)[CH-]C(O)CC(F)(F)F | 240.5 |
| NC(=O)C1CCC(=O)C(C[O])C1 | NC(=O)C1CCC(=O)C(C[O-])C1 | 269.5 |
| [NH]C(=O)C1CCC(=O)C(CO)C1 | [NH-]C(=O)C1CCC(=O)C(CO)C1 | 319.6 |
| CNC1C(C([NH])=O)c2cc(C(F)(F)F)cnc2C1C(C)(C)C | CNC1C(C([NH-])=O)c2cc(C(F)(F)F)cnc2C1C(C)(C)C | 342.5 |
| [O]C(=O)CC(O)CC(F)(F)F | O=C([O-])CC(O)CC(F)(F)F | 402.8 |